# Calculated reaction enthalpies from bond strengths (isolated molecules, 298.15 K, bond dissociation enthalpies in kJ/mol, machine-learned potential, ±1.9 kJ/mol)

NCCC1CO1 + C (methane) -> CNCCC1CO1 + [H][H] (hydrogen); broken N-H in NCCC1CO1 416, C-H in C (methane) 438; formed N-C in CNCCC1CO1 340, H-H in [H][H] (hydrogen) 435; ΔH 854 - 775 = 79 kJ/mol

C=CCCC(=S)C#N + [H][H] (hydrogen) -> CCC(=S)C#N + C=C (ethylene); broken C-C in C=CCCC(=S)C#N 423, H-H in [H][H] (hydrogen) 435; formed C-H in CCC(=S)C#N 427, C-H in C=C (ethylene) 462; ΔH 858 - 889 = -31 kJ/mol

CC(C)(C)CC(=O)CF + [H][H] (hydrogen) -> CC(C)C (isobutane) + CC(=O)CF; broken C-C in CC(C)(C)CC(=O)CF 333, H-H in [H][H] (hydrogen) 435; formed C-H in CC(C)C (isobutane) 405, C-H in CC(=O)CF 401; ΔH 768 - 806 = -38 kJ/mol